Calculated enthalpies of homolysis of CP(C)C1SCC1N (gas phase, 298.15 K, ±0.5 kcal/mol)

bond: radicals formed | enthalpy of homolysis (kcal/mol)
- N-H: CP(C)C1SCC1[NH] + hydrogen atom, [H] | 100.8
- C-H: [CH2]P(C)C1SCC1N + hydrogen atom, [H] | 98.5
- C-H: CP(C)C1S[CH]C1N + hydrogen atom, [H] | 93.6
- C-H: CP(C)C1SC[C]1N + hydrogen atom, [H] | 91.8
- C-H: CP(C)[C]1SCC1N + hydrogen atom, [H] | 89.1
- C-N: CP(C)C1[CH]CS1 + amino radical, [NH2] | 88.1
- C-P: methyl radical, [CH3] + C[P]C1SCC1N | 74.4
- C-P: C[P]C + NC1[CH]SC1 | 68.3